Computed conformers (gas phase, atoms numbered as in the SMILES, hydrogens last, ±0.1 kcal/mol):

C#CCC[SiH2]CC#C:

conformer  shape                                                    energy above the lowest (kcal/mol)
1          C2-C3-C4-Si5 56°; C3-C4-Si5-C6 41°; C4-Si5-C6-C7 53°     0.00
2          C2-C3-C4-Si5 -64°; C3-C4-Si5-C6 79°; C4-Si5-C6-C7 56°    0.61
3          C2-C3-C4-Si5 178°; C3-C4-Si5-C6 52°; C4-Si5-C6-C7 51°    0.73
4          C2-C3-C4-Si5 -60°; C3-C4-Si5-C6 -162°; C4-Si5-C6-C7 57°  0.97
5          C2-C3-C4-Si5 179°; C3-C4-Si5-C6 179°; C4-Si5-C6-C7 -58°  1.08

C#CCC[SiH2]c1ccc(C#N)cc1:

conformer  shape                                                     energy above the lowest (kcal/mol)
1          C2-C3-C4-Si5 59°; C3-C4-Si5-C6 47°; C4-Si5-C6-C7 91°      0.00
2          C2-C3-C4-Si5 180°; C3-C4-Si5-C6 59°; C4-Si5-C6-C7 73°     0.87
3          C2-C3-C4-Si5 68°; C3-C4-Si5-C6 -67°; C4-Si5-C6-C7 109°    0.92
4          C2-C3-C4-Si5 -179°; C3-C4-Si5-C6 -180°; C4-Si5-C6-C7 89°  1.25
5          C2-C3-C4-Si5 61°; C3-C4-Si5-C6 173°; C4-Si5-C6-C7 67°     1.33

C#CCC[SiH2]c1ccc(F)cc1:

conformer  shape                                                      energy above the lowest (kcal/mol)
1          C2-C3-C4-Si5 60°; C3-C4-Si5-C6 46°; C4-Si5-C6-C7 91°       0.00
2          C2-C3-C4-Si5 -180°; C3-C4-Si5-C6 -59°; C4-Si5-C6-C7 105°   0.64
3          C2-C3-C4-Si5 -180°; C3-C4-Si5-C6 -179°; C4-Si5-C6-C7 -89°  1.06
4          C2-C3-C4-Si5 69°; C3-C4-Si5-C6 -67°; C4-Si5-C6-C7 107°     1.13
5          C2-C3-C4-Si5 -64°; C3-C4-Si5-C6 -171°; C4-Si5-C6-C7 86°    1.20

C#CCC[SiH2]c1ccc(N)cc1:

conformer  shape                                                                          energy above the lowest (kcal/mol)
1          C2-C3-C4-Si5 61°; C3-C4-Si5-C6 47°; C4-Si5-C6-C7 99°; C8-C9-N10-H22 157°       0.00
2          C2-C3-C4-Si5 -62°; C3-C4-Si5-C6 -46°; C4-Si5-C6-C7 87°; C8-C9-N10-H22 157°     0.04
3          C2-C3-C4-Si5 180°; C3-C4-Si5-C6 -58°; C4-Si5-C6-C7 106°; C8-C9-N10-H22 26°     0.44
4          C2-C3-C4-Si5 180°; C3-C4-Si5-C6 -180°; C4-Si5-C6-C7 89°; C8-C9-N10-H22 26°     0.93
5          C2-C3-C4-Si5 -179°; C3-C4-Si5-C6 -179°; C4-Si5-C6-C7 -80°; C8-C9-N10-H22 158°  0.95

C#CCC[SiH2]c1ccc(OC)cc1:

conformer  shape                                                                         energy above the lowest (kcal/mol)
1          C2-C3-C4-Si5 -61°; C3-C4-Si5-C6 -48°; C4-Si5-C6-C7 83°; C8-C9-O10-C11 0°      0.00
2          C2-C3-C4-Si5 60°; C3-C4-Si5-C6 47°; C4-Si5-C6-C7 94°; C8-C9-O10-C11 0°        0.04
3          C2-C3-C4-Si5 179°; C3-C4-Si5-C6 -57°; C4-Si5-C6-C7 133°; C8-C9-O10-C11 0°     0.51
4          C2-C3-C4-Si5 180°; C3-C4-Si5-C6 59°; C4-Si5-C6-C7 -104°; C8-C9-O10-C11 -179°  0.54
5          C2-C3-C4-Si5 180°; C3-C4-Si5-C6 -180°; C4-Si5-C6-C7 -91°; C8-C9-O10-C11 0°    0.96

C#CC[SiH2]C(=O)OC:

conformer  shape                                                     energy above the lowest (kcal/mol)
1          C2-C3-Si4-C5 -180°; C3-Si4-C5-O6 0°; Si4-C5-O7-C8 -180°   0.00
2          C2-C3-Si4-C5 65°; C3-Si4-C5-O6 43°; Si4-C5-O7-C8 -179°    0.26
3          C2-C3-Si4-C5 61°; C3-Si4-C5-O6 -139°; Si4-C5-O7-C8 -180°  0.49
4          C2-C3-Si4-C5 -180°; C3-Si4-C5-O6 0°; Si4-C5-O7-C8 0°      6.21